**Calculated proton affinities (isolated molecules, 298.15 K, machine-learned potential, ±0.019 eV)**

O=C(Br)CBr:

ion formed: atom, proton affinity (eV)
[OH+]=C(Br)CBr: O, 7.676

O=C(Br)CC(F)(F)F:

[OH+]=C(Br)CC(F)(F)F: O, 7.367

O=C(Br)CCCO:

O=C(Br)CCC[OH2+]: O, 8.643

O=C(Br)CCF:

[OH+]=C(Br)CCF: O, 7.802

O=C(Br)CCO:

OCCC(=[OH+])Br: O, 8.233
O=C(Br)CC[OH2+]: O, 8.218

O=C(Br)CCc1ccccc1:

[OH+]=C(Br)CCc1ccccc1: O, 8.183